Conformers, computed (gas phase, atoms numbered as in the SMILES, hydrogens last, machine-learned potential, ±0.1 kcal/mol)

CN(C)/N=C/C=C\C1CC1

conformer: shape | ΔE (kcal/mol)
- 1: C1-N2-N4-C5 18°; N4-C5-C6-C7 180°; C6-C7-C8-C9 -146° | 0.00
- 2: C1-N2-N4-C5 -154°; N4-C5-C6-C7 178°; C6-C7-C8-C9 -125° | 1.48
- 3: C1-N2-N4-C5 153°; N4-C5-C6-C7 -11°; C6-C7-C8-C9 144° | 2.47
- 4: C1-N2-N4-C5 154°; N4-C5-C6-C7 -179°; C6-C7-C8-C9 36° | 2.96

CN(C)/N=C\C=C\C1CC1

- 1: C1-N2-N4-C5 81°; N4-C5-C6-C7 -175°; C6-C7-C8-C9 -145° | 0.00
- 2: C1-N2-N4-C5 -161°; N4-C5-C6-C7 -173°; C6-C7-C8-C9 -79° | 1.39
- 3: C1-N2-N4-C5 160°; N4-C5-C6-C7 175°; C6-C7-C8-C9 -31° | 1.41
- 4: C1-N2-N4-C5 83°; N4-C5-C6-C7 -176°; C6-C7-C8-C9 -85° | 1.43

CN(C)/N=C/C=C/CO

- 1: C1-N2-N4-C5 154°; N4-C5-C6-C7 -179°; C6-C7-C8-O9 -120°; C7-C8-O9-H21 55° | 0.00
- 2: C1-N2-N4-C5 -18°; N4-C5-C6-C7 179°; C6-C7-C8-O9 -126°; C7-C8-O9-H21 -171° | 1.30
- 3: C1-N2-N4-C5 154°; N4-C5-C6-C7 -179°; C6-C7-C8-O9 1°; C7-C8-O9-H21 -177° | 1.41
- 4: C1-N2-N4-C5 155°; N4-C5-C6-C7 -179°; C6-C7-C8-O9 -116°; C7-C8-O9-H21 -60° | 1.64
- 5: C1-N2-N4-C5 -153°; N4-C5-C6-C7 5°; C6-C7-C8-O9 -7°; C7-C8-O9-H21 -63° | 3.34

CN(C)/N=C\C=C\CO

- 1: C1-N2-N4-C5 -80°; N4-C5-C6-C7 175°; C6-C7-C8-O9 -2°; C7-C8-O9-H21 -63° | 0.00
- 2: C1-N2-N4-C5 161°; N4-C5-C6-C7 174°; C6-C7-C8-O9 -122°; C7-C8-O9-H21 59° | 0.05
- 3: C1-N2-N4-C5 161°; N4-C5-C6-C7 173°; C6-C7-C8-O9 4°; C7-C8-O9-H21 63° | 0.35
- 4: C1-N2-N4-C5 -161°; N4-C5-C6-C7 -175°; C6-C7-C8-O9 -130°; C7-C8-O9-H21 -170° | 1.07

CN(C)/N=C/C=C/c1ccc(N)cc1

- 1: C1-N2-N4-C5 153°; N4-C5-C6-C7 -179°; C6-C7-C8-C9 1°; C10-C11-N12-H26 -157° | 0.00
- 2: C1-N2-N4-C5 -17°; N4-C5-C6-C7 9°; C6-C7-C8-C9 -180°; C10-C11-N12-H26 26° | 3.03

CN(C)/N=C/C=C\c1ccc(N)cc1

- 1: C1-N2-N4-C5 153°; N4-C5-C6-C7 -177°; C6-C7-C8-C9 -140°; C10-C11-N12-H26 -156° | 0.00
- 2: C1-N2-N4-C5 18°; N4-C5-C6-C7 177°; C6-C7-C8-C9 -39°; C10-C11-N12-H26 27° | 0.01
- 3: C1-N2-N4-C5 18°; N4-C5-C6-C7 -176°; C6-C7-C8-C9 39°; C10-C11-N12-H26 -158° | 0.09